Relaxed molecules: computed positions (Å); atoms in the order of the SMILES, hydrogens last

22
C8H10O4
C 3.298 -2.064 -0.073
C 2.301 -1.833 -0.709
C 1.076 -1.540 -1.448
C 0.002 -0.902 -0.547
C 0.456 0.434 0.007
C -0.554 1.005 0.964
O -1.515 0.414 1.388
O -0.243 2.262 1.306
C -1.159 2.868 2.227
C -1.256 -0.724 -1.365
O -1.610 0.303 -1.880
O -1.930 -1.882 -1.501
H 4.181 -2.279 0.475
H 1.302 -0.865 -2.276
H 0.683 -2.464 -1.876
H -0.227 -1.588 0.265
H 1.402 0.316 0.538
H 0.619 1.153 -0.795
H -0.795 3.877 2.375
H -1.166 2.320 3.166
H -2.161 2.876 1.810
H -2.702 -1.686 -2.046

Bonds of each atom but hydrogen, with their lengths:
C1: C2 1.205, H13 1.061
C2: C1 1.205, C3 1.460
C3: C2 1.460, C4 1.540, H14 1.092, H15 1.092
C4: C3 1.540, C5 1.516, C10 1.511, H16 1.087
C5: C4 1.516, C6 1.504, H17 1.091, H18 1.089
C6: C5 1.504, O7 1.205, O8 1.339
O7: C6 1.205
O8: C6 1.339, C9 1.433
C9: O8 1.433, H19 1.083, H20 1.087, H21 1.085
C10: C4 1.511, O11 1.202, O12 1.347
O11: C10 1.202
O12: C10 1.347, H22 0.965

Double bonds: C6=O7, C10=O11
Triple bond: C1#C2

C4 [C@@H]: H16, C5, C10 clockwise seen from C3

SMILES: C#CC[C@@H](CC(=O)OC)C(=O)O

18
C6H9F2P
C 1.409 -1.629 0.270
P 2.006 0.083 0.540
C 0.880 0.585 1.897
C 1.176 0.938 -0.895
C -0.248 0.681 -1.015
C -1.426 0.421 -1.041
C -2.850 0.127 -1.148
F -3.573 0.992 -0.393
F -3.113 -1.124 -0.685
H 1.877 -2.046 -0.620
H 1.709 -2.238 1.122
H 0.325 -1.675 0.164
H 0.994 1.651 2.093
H 1.166 0.046 2.800
H -0.163 0.370 1.667
H 1.354 2.009 -0.783
H 1.691 0.623 -1.804
H -3.217 0.188 -2.170

Bonds of each atom but hydrogen, with their lengths:
C1: P2 1.833, H10 1.089, H11 1.089, H12 1.090
P2: C1 1.833, C3 1.833, C4 1.865
C3: P2 1.833, H13 1.090, H14 1.090, H15 1.089
C4: P2 1.865, C5 1.452, H16 1.091, H17 1.091
C5: C4 1.452, C6 1.207
C6: C5 1.207, C7 1.458
C7: C6 1.458, F8 1.357, F9 1.360, H18 1.088
F8: C7 1.357
F9: C7 1.360

Triple bond: C5#C6

SMILES: CP(C)CC#CC(F)F

25
C6H12N4O3
C -2.532 1.245 -2.888
C -1.309 1.648 -2.106
O -0.269 1.983 -2.647
N -1.443 1.645 -0.748
C -0.288 1.878 0.080
N 0.593 0.736 0.165
C 0.201 -0.367 0.811
O -0.874 -0.458 1.404
C 1.185 -1.537 0.759
N 2.324 -1.270 -0.094
C 1.665 -1.896 2.179
N 0.686 -2.047 3.092
O 2.849 -2.067 2.404
H -2.844 2.091 -3.497
H -2.263 0.434 -3.560
H -3.359 0.936 -2.254
H -2.211 1.148 -0.334
H 0.275 2.705 -0.339
H -0.637 2.125 1.079
H 1.443 0.665 -0.375
H 0.591 -2.388 0.416
H 2.321 -1.870 -0.905
H 3.163 -1.473 0.441
H 0.964 -2.185 4.046
H -0.230 -1.681 2.874

Bonds of each atom but hydrogen, with their lengths:
C1: C2 1.507, H14 1.088, H15 1.087, H16 1.087
C2: C1 1.507, O3 1.219, N4 1.365
O3: C2 1.219
N4: C2 1.365, C5 1.440, H17 1.004
C5: N4 1.440, N6 1.445, H18 1.085, H19 1.087
N6: C5 1.445, C7 1.337, H20 1.010
C7: N6 1.337, O8 1.231, C9 1.530
O8: C7 1.231
C9: C7 1.530, N10 1.448, C11 1.541, H21 1.093
N10: C9 1.448, H22 1.009, H23 1.016
C11: C9 1.541, N12 1.347, O13 1.217
N12: C11 1.347, H24 1.003, H25 1.010
O13: C11 1.217

Double bonds: C2=O3, C7=O8, C11=O13

C9 [C@@H]: H21, N10, C11 clockwise seen from C7

SMILES: CC(=O)NCNC(=O)[C@@H](N)C(N)=O

17
C7H8BrN
N -1.018 -2.471 -2.417
C -0.658 -1.592 -1.760
C -0.154 -0.484 -0.946
C 0.767 -0.964 0.176
C 1.437 0.238 0.830
C 0.476 1.363 1.071
C -0.747 1.425 0.540
C -1.278 0.390 -0.391
Br -2.620 -0.692 0.560
H 0.423 0.162 -1.617
H 1.509 -1.654 -0.222
H 0.166 -1.510 0.904
H 2.260 0.597 0.204
H 1.890 -0.060 1.776
H 0.806 2.168 1.714
H -1.408 2.247 0.778
H -1.850 0.836 -1.198

Bonds of each atom but hydrogen, with their lengths:
N1: C2 1.155
C2: N1 1.155, C3 1.464
C3: C2 1.464, C4 1.529, C8 1.528, H10 1.096
C4: C3 1.529, C5 1.524, H11 1.089, H12 1.091
C5: C4 1.524, C6 1.499, H13 1.095, H14 1.090
C6: C5 1.499, C7 1.335, H15 1.082
C7: C6 1.335, C8 1.490, H16 1.081
C8: C3 1.528, C7 1.490, Br9 1.969, H17 1.085
Br9: C8 1.969

Double bond: C6=C7
Triple bond: N1#C2

SMILES: N#C[C@@H]1CCC=C[C@@H]1Br